Computed effects of one substituent (isolated molecules, 298.15 K, ±0.5 kcal/mol)

Bond dissociation enthalpy

| substituent | molecule | product | bond dissociation enthalpy (kcal/mol) |
| --- | --- | --- | --- |
| amino | CN(C)c1ncccc1N | CN(C)c1n[c]ccc1N + [H] | 108.3 |
| carbamoyl | CN(C)c1ncccc1C(N)=O | CN(C)c1n[c]ccc1C(N)=O + [H] | 107.4 |
| acetoxy | CC(=O)Oc1cccnc1N(C)C | CC(=O)Oc1cc[c]nc1N(C)C + [H] | 107.8 |
| acetyl | CC(=O)c1cccnc1N(C)C | CC(=O)c1cc[c]nc1N(C)C + [H] | 107.1 |
| fluoro | CN(C)c1ncccc1F | CN(C)c1n[c]ccc1F + [H] | 108.0 |

Deprotonation enthalpy

| substituent | molecule | product | deprotonation enthalpy (kcal/mol) |
| --- | --- | --- | --- |
| aminomethyl | N#CCNC(=O)NCN | N#CC[N-]C(=O)NCN | 342.7 |
| cyanomethyl | N#CCNC(=O)NCC#N | N#CC[N-]C(=O)NCC#N | 334.2 |
| oxiranyl | N#CCNC(=O)NC1CO1 | N#CC[N-]C(=O)NC1CO1 | 339.8 |
| silyl | N#CCNC(=O)N[SiH3] | N#CC[N-]C(=O)N[SiH3] | 337.4 |
| methoxymethyl | COCNC(=O)NCC#N | COCNC(=O)[N-]CC#N | 343.1 |